**Computed electron affinities of radicals (gas phase, 298.15 K, from a machine-learned potential, ±2 kJ/mol)**

radical: anion, electron affinity (kJ/mol)
COC1([NH])CCNC1: COC1([NH-])CCNC1, 146
COC1(N)CC[N]C1: COC1(N)CC[N-]C1, 77
[C]#CC1CCN(OC)C1: [C-]#CC1CCN(OC)C1, 287
C=Cc1cc([NH])[nH]n1: C=Cc1cc([NH-])[nH]n1, 170
C=CC1=N[N]C(N)=C1: C=Cc1cc(N)[n-]n1, 224
[CH2]C(=O)OCSCCN: [CH2-]C(=O)OCSCCN, 209
CC(=O)OCSCC[NH]: CC(=O)OCSCC[NH-], 107
[O]Nc1cnc(O)cn1: [O-]Nc1cnc(O)cn1, 132
O[N]c1cnc(O)cn1: O[N-]c1cnc(O)cn1, 177
[O]c1cnc(NO)cn1: [O-]c1cnc(NO)cn1, 272
[NH]N=CC1CC1: [NH-]N=CC1CC1, 114
CN(C[O])C(=O)CCO: CN(C[O-])C(=O)CCO, 276
CN(CO)C(=O)[CH]CO: CN(CO)C(=O)[CH-]CO, 208
COCN=C[CH]C(=O)O: COCN=C[CH-]C(=O)O, 267
COCN=CCC([O])=O: COCN=CCC(=O)[O-], 357
[O]CN1CCNCC1: [O-]CN1CCNCC1, 209
OCN1CC[N]CC1: OCN1CC[N-]CC1, 98